Distorted molecules, calculated positions (Å) and forces (meV/Å, ±9). Atoms in the order of the SMILES, hydrogens last

CC(=O)Oc1ccc(-c2ccc(Cl)cc2)cc1

Energy above the relaxed shape: 371 meV

{"atoms": ["C", "C", "O", "O", "C", "C", "C", "C", "C", "C", "C", "C", "Cl", "C", "C", "C", "C", "H", "H", "H", "H", "H", "H", "H", "H", "H", "H", "H"],
 "positions": [[4.459, -1.625, -3.125], [3.191, -1.635, -2.311], [2.581, -2.619, -2.082], [2.85, -0.377, -1.997], [1.725, -0.163, -1.188], [1.858, 0.548, -0.053], [0.767, 0.836, 0.724], [-0.531, 0.332, 0.379], [-1.687, 0.624, 1.206], [-1.867, 1.871, 1.821], [-2.958, 2.114, 2.626], [-3.923, 1.153, 2.778], [-5.297, 1.457, 3.786], [-3.783, -0.127, 2.197], [-2.707, -0.366, 1.398], [-0.612, -0.417, -0.809], [0.467, -0.642, -1.612], [4.397, -0.816, -3.903], [5.295, -1.43, -2.481], [4.601, -2.601, -3.616], [2.845, 0.899, 0.248], [0.882, 1.393, 1.663], [-1.135, 2.683, 1.652], [-3.081, 3.12, 3.057], [-4.546, -0.84, 2.366], [-2.575, -1.302, 0.96], [-1.572, -0.767, -1.101], [0.345, -1.208, -2.501]],
 "forces": [[-307.0, 338.0, -1214.0], [1310.0, 268.0, -1528.0], [-1148.0, -1112.0, 862.0], [-339.0, 841.0, 825.0], [-905.0, -1486.0, -2204.0], [1425.0, 952.0, 985.0], [-2162.0, -208.0, 836.0], [2207.0, 471.0, -345.0], [-1455.0, -288.0, 522.0], [1224.0, -59.0, -612.0], [-345.0, 1365.0, 204.0], [-196.0, -1052.0, 244.0], [-34.0, 47.0, -31.0], [-329.0, 1661.0, 443.0], [1465.0, 1715.0, 96.0], [-586.0, 655.0, 981.0], [1298.0, 330.0, 631.0], [161.0, -774.0, 826.0], [444.0, 202.0, 241.0], [-168.0, 482.0, 318.0], [-235.0, -101.0, -128.0], [-7.0, -238.0, -504.0], [-485.0, -659.0, 119.0], [-36.0, -705.0, -105.0], [-508.0, -661.0, 89.0], [156.0, -1378.0, -638.0], [-595.0, -302.0, -289.0], [149.0, -303.0, -622.0]]}

C=CC/C=C(/C1CC1)[N+](=O)[O-]

Energy above the relaxed shape: 1478 meV

{"atoms": ["C", "C", "C", "C", "C", "C", "C", "C", "N", "O", "O", "H", "H", "H", "H", "H", "H", "H", "H", "H", "H", "H"],
 "positions": [[2.311, 1.95, 2.055], [1.432, 1.86, 1.067], [1.721, 1.035, -0.122], [0.759, -0.161, -0.12], [-0.407, -0.309, -0.913], [-1.18, -1.458, -0.992], [-1.39, -2.393, 0.293], [-2.436, -1.512, -0.063], [-0.832, 0.799, -1.751], [-1.261, 0.485, -2.847], [-0.755, 1.927, -1.373], [3.324, 1.619, 2.013], [2.111, 2.587, 2.94], [0.455, 2.279, 1.069], [1.589, 1.672, -1.041], [2.683, 0.625, -0.202], [0.992, -1.002, 0.357], [-1.262, -1.976, -1.904], [-0.798, -1.962, 1.233], [-1.379, -3.409, 0.191], [-3.306, -1.936, -0.576], [-2.718, -0.563, 0.52]],
 "forces": [[-501.0, 1865.0, 1456.0], [1205.0, -685.0, 169.0], [-2293.0, 20.0, -1672.0], [-3322.0, 3556.0, -4752.0], [5022.0, 2488.0, 2661.0], [-2803.0, -3104.0, 2871.0], [4006.0, 4032.0, 2457.0], [-2937.0, 2167.0, -1655.0], [-178.0, -1380.0, -834.0], [-323.0, -436.0, -798.0], [344.0, 2003.0, 1171.0], [372.0, -634.0, -300.0], [-68.0, -569.0, -607.0], [-576.0, 418.0, 319.0], [-129.0, -776.0, 764.0], [1523.0, -321.0, 454.0], [1212.0, -3113.0, 2114.0], [-237.0, -314.0, -917.0], [-1088.0, -1443.0, -2105.0], [-230.0, -2289.0, -362.0], [213.0, 201.0, 329.0], [788.0, -1685.0, -762.0]]}